Conformers (computed, gas phase, atoms numbered as in the SMILES, hydrogens last, machine-learned potential, ±0.1 kcal/mol):

**CO/C=C/[C@H]1C[C@H]1c1ccccc1**

| conformer | shape | relative energy (kcal/mol) |
| --- | --- | --- |
| 1 | C1-O2-C3-C4 -1°; C3-C4-C5-C6 147°; C6-C7-C8-C9 -40° | 0.00 |
| 2 | C1-O2-C3-C4 2°; C3-C4-C5-C6 32°; C6-C7-C8-C9 -28° | 0.83 |
| 3 | C1-O2-C3-C4 175°; C3-C4-C5-C6 146°; C6-C7-C8-C9 -39° | 2.68 |
| 4 | C1-O2-C3-C4 156°; C3-C4-C5-C6 31°; C6-C7-C8-C9 10° | 3.16 |
| 5 | C1-O2-C3-C4 164°; C3-C4-C5-C6 28°; C6-C7-C8-C9 -33° | 3.28 |

**CO/C=C\[C@H]1C[C@H]1c1ccccc1**

| conformer | shape | relative energy (kcal/mol) |
| --- | --- | --- |
| 1 | C1-O2-C3-C4 -172°; C3-C4-C5-C6 149°; C6-C7-C8-C9 147° | 0.00 |
| 2 | C1-O2-C3-C4 -169°; C3-C4-C5-C6 149°; C6-C7-C8-C9 -29° | 0.03 |
| 3 | C1-O2-C3-C4 -162°; C3-C4-C5-C6 150°; C6-C7-C8-C9 -33° | 0.03 |
| 4 | C1-O2-C3-C4 157°; C3-C4-C5-C6 -142°; C6-C7-C8-C9 1° | 0.70 |

**CO/C=C\[C@H]1C[C@@H]1c1ccccc1**

| conformer | shape | relative energy (kcal/mol) |
| --- | --- | --- |
| 1 | C1-O2-C3-C4 -170°; C3-C4-C5-C6 152°; C6-C7-C8-C9 66° | 0.00 |
| 2 | C1-O2-C3-C4 180°; C3-C4-C5-C6 -34°; C6-C7-C8-C9 151° | 0.23 |
| 3 | C1-O2-C3-C4 172°; C3-C4-C5-C6 -144°; C6-C7-C8-C9 150° | 0.68 |
| 4 | C1-O2-C3-C4 174°; C3-C4-C5-C6 -123°; C6-C7-C8-C9 -142° | 0.83 |
| 5 | C1-O2-C3-C4 174°; C3-C4-C5-C6 -150°; C6-C7-C8-C9 55° | 1.02 |

**COC[C@H]1C[C@H]1/C=C/B(O)O**

| conformer | shape | relative energy (kcal/mol) |
| --- | --- | --- |
| 1 | C1-O2-C3-C4 179°; O2-C3-C4-C5 -151°; C5-C6-C7-C8 -144°; C7-C8-B9-O10 -1°; C8-B9-O10-H23 -180° | 0.00 |
| 2 | C1-O2-C3-C4 179°; O2-C3-C4-C5 -149°; C5-C6-C7-C8 -11°; C7-C8-B9-O10 -3°; C8-B9-O10-H23 -1° | 0.41 |
| 3 | C1-O2-C3-C4 178°; O2-C3-C4-C5 -151°; C5-C6-C7-C8 -12°; C7-C8-B9-O10 -2°; C8-B9-O10-H23 180° | 0.66 |